Calculated positions (bohr), a relaxed molecule. Atoms in the order of the SMILES, hydrogens last

CC(=O)NCC=C=CC1CC1:

24
CC(=O)NCC=C=CC1CC1
C 2.391 -5.057 -7.361
C 0.924 -2.804 -6.413
O 0.488 -0.984 -7.751
N 0.073 -2.977 -3.992
C -1.204 -0.879 -2.772
C 0.608 0.770 -1.318
C 0.482 1.084 1.132
C 0.300 1.389 3.581
C -1.182 3.407 4.819
C -2.513 2.822 7.270
C -0.228 4.496 7.272
H 2.852 -6.410 -5.882
H 1.271 -6.001 -8.806
H 4.120 -4.385 -8.245
H 0.735 -4.380 -2.901
H -2.095 0.203 -4.275
H -2.657 -1.605 -1.514
H 2.084 1.688 -2.404
H 1.307 0.092 4.815
H -2.125 4.696 3.549
H -4.338 3.676 7.582
H -2.307 0.931 8.009
H -0.492 6.494 7.590
H 1.511 3.729 8.014